Proton affinities, computed (gas phase, 298.15 K, from a machine-learned potential, ±0.02 eV)

C#CN(N)c1onnc1N(C)c1cnc2cccnc2c1

| ion formed | atom | proton affinity (eV) |
| --- | --- | --- |
| C#CN(N)c1onnc1N(C)c1cnc2ccc[nH+]c2c1 | N | 10.030 |
| C#CN(N)c1onnc1N(C)c1c[nH+]c2cccnc2c1 | N | 9.869 |
| C#CN(N)c1onnc1[NH+](C)c1cnc2cccnc2c1 | N | 9.291 |
| C#CN([NH3+])c1onnc1N(C)c1cnc2cccnc2c1 | N | 8.939 |
| C#CN(N)c1o[nH+]nc1N(C)c1cnc2cccnc2c1 | N | 8.926 |
| C#CN(N)c1on[nH+]c1N(C)c1cnc2cccnc2c1 | N | 8.843 |
| C#C[NH+](N)c1onnc1N(C)c1cnc2cccnc2c1 | N | 8.151 |

CC(C)(C)C1CCCCC1C(=O)O

| ion formed | atom | proton affinity (eV) |
| --- | --- | --- |
| CC(C)(C)C1CCCCC1C(O)=[OH+] | O | 8.691 |

NCc1cccnc1CN

| ion formed | atom | proton affinity (eV) |
| --- | --- | --- |
| NCc1ccc[nH+]c1CN | N | 10.331 |
| NCc1cccnc1C[NH3+] | N | 10.225 |
| NCc1ncccc1C[NH3+] | N | 10.173 |

Nc1c(Br)cccc1[N+](=O)[O-]

| ion formed | atom | proton affinity (eV) |
| --- | --- | --- |
| [NH3+]c1c(Br)cccc1[N+](=O)[O-] | N | 8.774 |

CC#CC(C=O)C=CC1CO1

| ion formed | atom | proton affinity (eV) |
| --- | --- | --- |
| CC#CC(C=O)C=CC1C[OH+]1 | O | 9.014 |
| CC#CC(C=[OH+])C=CC1CO1 | O | 8.832 |

CS(=O)(=O)c1ccc(Cl)o1

| ion formed | atom | proton affinity (eV) |
| --- | --- | --- |
| CS(=O)(=[OH+])c1ccc(Cl)o1 | O | 8.515 |